# Geometry of COC(O)(O)CC(N)=O, C4H9NO4 (calculated, isolated molecules, Å, at the energy minimum)

18
COC(O)(O)CC(N)=O C4H9NO4
C 0.844 -2.308 0.100
O 0.141 -1.137 -0.294
C 0.836 0.051 -0.079
O 2.004 0.061 -0.842
O 1.221 0.223 1.244
C -0.114 1.149 -0.547
C -1.356 1.173 0.313
N -2.538 1.239 -0.337
O -1.287 1.172 1.535
H 1.076 -2.282 1.163
H 0.181 -3.140 -0.110
H 1.763 -2.416 -0.474
H 2.710 0.323 -0.246
H 0.431 0.537 1.721
H 0.395 2.105 -0.437
H -0.339 0.986 -1.598
H -3.378 1.186 0.211
H -2.589 1.078 -1.324

Rotational constants (GHz): 2.688, 1.129, 1.085